## Electron affinities of radicals, calculated (gas phase, 298.15 K, machine-learned potential, ±2 kJ/mol)

radical	anion	electron affinity (kJ/mol)
[NH]CC1CC(=O)OC1=O	[NH-]CC1CC(=O)OC1=O	165.7
NC[C]1CC(=O)OC1=O	NC[C-]1CC(=O)OC1=O	242.2
NCC1[CH]C(=O)OC1=O	NCC1[CH-]C(=O)OC1=O	263.7
O=C1[CH]C(CF)C(=O)O1	O=C1[CH-]C(CF)C(=O)O1	271.4
O=C1C[C](CF)C(=O)O1	O=C1C[C-](CF)C(=O)O1	280.6
O=C1[CH]C(CO)C(=O)O1	O=C1[CH-]C(CO)C(=O)O1	276.3
O=C1C[C](CO)C(=O)O1	O=C1C[C-](CO)C(=O)O1	263.6
[O]CC1CC(=O)OC1=O	O=C1CC(C[O-])C(=O)O1	277.2